Deprotonation enthalpies, calculated (isolated molecules, 298.15 K, ±2 kJ/mol)

**CC(=O)CC(=O)NCS(C)(=O)=O**

ion formed,atom,deprotonation enthalpy (kJ/mol)
CC(=O)[CH-]C(=O)NCS(C)(=O)=O,C,1370.9
CC(=O)CC(=O)[N-]CS(C)(=O)=O,N,1405.0
[CH2-]C(=O)CC(=O)NCS(C)(=O)=O,C,1430.1
[CH2-]S(=O)(=O)CNC(=O)CC(C)=O,C,1486.4
CC(=O)CC(=O)N[CH-]S(C)(=O)=O,C,1498.6

**N#Cc1ccc(C(c2ccccc2)[N+](=O)[O-])cc1**

ion formed,atom,deprotonation enthalpy (kJ/mol)
N#Cc1ccc([C-](c2ccccc2)[N+](=O)[O-])cc1,C,1370.3

**CC(=O)N=CO**

ion formed,atom,deprotonation enthalpy (kJ/mol)
CC(=O)N=C[O-],O,1401.3

**CC(=O)CC(O)COC(C)=O**

ion formed,atom,deprotonation enthalpy (kJ/mol)
CC(=O)[CH-]C(O)COC(C)=O,C,1472.7
[CH2-]C(=O)CC(O)COC(C)=O,C,1475.4
[CH2-]C(=O)OCC(O)CC(C)=O,C,1499.5
CC(=O)CC([O-])COC(C)=O,O,1506.5

**CC(CNc1ccc[nH]1)C1CCC(C(F)(F)F)C1**

ion formed,atom,deprotonation enthalpy (kJ/mol)
CC(CNc1ccc[n-]1)C1CCC(C(F)(F)F)C1,N,1464.2
CC(C[N-]c1ccc[nH]1)C1CCC(C(F)(F)F)C1,N,1500.1

**COC1CC(C(C)=O)CCC1=O**

ion formed,atom,deprotonation enthalpy (kJ/mol)
COC1C[C-](C(C)=O)CCC1=O,C,1498.2
COC1CC(C(C)=O)C[CH-]C1=O,C,1502.7
[CH2-]C(=O)C1CCC(=O)C(OC)C1,C,1504.3
CO[C-]1CC(C(C)=O)CCC1=O,C,1508.2